## Conformers, calculated (gas phase, atoms numbered as in the SMILES, hydrogens last, machine-learned potential, ±0.4 kJ/mol)

### C#C[C@H]1CC[C@H](OC[C@H]2CCCC[C@H]2[N+](=O)[O-])N1

conformer: shape | energy above the lowest (kJ/mol)
1: C5-C6-O7-C8 180°; C6-O7-C8-C9 179°; O7-C8-C9-C10 62°; C13-C14-N15-O16 -132°; C8 on C9 equatorial; N15 on C14 axial | 0.0
2: C5-C6-O7-C8 84°; C6-O7-C8-C9 153°; O7-C8-C9-C10 166°; C13-C14-N15-O16 -159°; C8 on C9 axial; N15 on C14 equatorial | 2.8
3: C5-C6-O7-C8 177°; C6-O7-C8-C9 -177°; O7-C8-C9-C10 60°; C13-C14-N15-O16 -163°; C8 on C9 axial; N15 on C14 equatorial | 4.1
4: C5-C6-O7-C8 168°; C6-O7-C8-C9 -82°; O7-C8-C9-C10 -174°; C13-C14-N15-O16 -176°; C8 on C9 axial; N15 on C14 equatorial | 6.3

### C#C[C@H]1CC[C@H](OC[C@@H]2CCCC[C@H]2[N+](=O)[O-])N1

1: C5-C6-O7-C8 174°; C6-O7-C8-C9 -180°; O7-C8-C9-C10 65°; C13-C14-N15-O16 -5°; C8 on C9 axial; N15 on C14 axial | 0.0
2: C5-C6-O7-C8 -171°; C6-O7-C8-C9 157°; O7-C8-C9-C10 65°; C13-C14-N15-O16 -107° | 1.6
3: C5-C6-O7-C8 -180°; C6-O7-C8-C9 179°; O7-C8-C9-C10 -66°; C13-C14-N15-O16 51° | 4.6
4: C5-C6-O7-C8 -180°; C6-O7-C8-C9 169°; O7-C8-C9-C10 -57°; C13-C14-N15-O16 -110° | 7.6
5: C5-C6-O7-C8 175°; C6-O7-C8-C9 176°; O7-C8-C9-C10 -66°; C13-C14-N15-O16 -125° | 9.1

### CC(C)(C)c1ccc(F)c(O[C@H](C=O)CN)c1C(F)(F)F

1: C1-C2-C5-C6 4°; C8-C10-O11-C12 52°; C10-O11-C12-C13 -109°; O11-C12-C13-O14 175°; O11-C12-C15-N16 57° | 0.0
2: C1-C2-C5-C6 -11°; C8-C10-O11-C12 39°; C10-O11-C12-C13 -103°; O11-C12-C13-O14 -175°; O11-C12-C15-N16 -70° | 4.5
3: C1-C2-C5-C6 3°; C8-C10-O11-C12 -35°; C10-O11-C12-C13 -47°; O11-C12-C13-O14 -9°; O11-C12-C15-N16 60° | 7.0
4: C1-C2-C5-C6 -6°; C8-C10-O11-C12 55°; C10-O11-C12-C13 -127°; O11-C12-C13-O14 -135°; O11-C12-C15-N16 -173° | 7.4
5: C1-C2-C5-C6 3°; C8-C10-O11-C12 -51°; C10-O11-C12-C13 -117°; O11-C12-C13-O14 179°; O11-C12-C15-N16 56° | 9.5